Enthalpies of isomers (calculated, isolated molecules, 298.15 K)

C9H16N2O3 (±0.2 kcal/mol):

isomer: enthalpy above the lowest of these (kcal/mol)
- O/N=C/[C@H]1ONCC[C@@H]2COCC[C@@H]21: 2.3
- O/N=C/[C@H]1ONCC[C@H]2COCC[C@H]21: 3.8
- O/N=C/[C@H]1ONCC[C@H]2COCC[C@@H]21: 0.0
- O/N=C\[C@H]1ONCC[C@H]2COCC[C@H]21: 6.4

C4H5NS (±0.16 kcal/mol):

- N#C[C@H]1C[C@H]1S: 0.9
- N#C[C@H]1C[C@@H]1S: 0.0

C18H20N2O2 (±0.9 kcal/mol):

- O=C(c1cnc2c(c1)CCCCC2)[C@H]1CCCc2ncoc21: 19.2
- CC(=O)Nc1ccccc1C(=O)Cc1ccc(C(C)C)cn1: 0.0

C7H14O2 (±0.19 kcal/mol):

- CO[C@H]1CC[C@H](OC)C1: 0.0
- CO[C@H]1CC[C@@H](OC)C1: 1.7

C4H10BNO3S (±0.2 kcal/mol):

- N[C@H]1CO[C@H](B(O)O)SC1: 0.4
- N[C@H]1CO[C@@H](B(O)O)SC1: 0.0

C7H13Cl2FN2O2S (±0.2 kcal/mol):

- NC[C@](F)(CO)[C@H]1S[C@](Cl)(NO)C[C@@H]1Cl: 0.0
- NC[C@](F)(CO)[C@@H]1S[C@](Cl)(NO)C[C@H]1Cl: 2.0
- NC[C@](F)(CO)[C@H]1S[C@@](Cl)(NO)C[C@@H]1Cl: 0.2
- NC[C@](F)(CO)[C@H]1S[C@@](Cl)(NO)C[C@H]1Cl: 2.1